Stool cut from copper, Cu34, computed

Root-mean-square spreads of the atoms along three axes (Å): as cut 3.1 × 2.7 × 2.4, relaxed 2.3 × 1.9 × 1.8

Energy released: 24.3 eV, error not measured